# Computed conformers (isolated molecules, atoms numbered as in the SMILES, hydrogens last, ±0.4 kJ/mol)

## O=C(O)/C=C\[C@@H](O)C1CC1

conformer	shape	relative energy (kJ/mol)
1	O1-C2-O3-H11 0°; O1-C2-C4-C5 -13°; C4-C5-C6-O7 69°; C5-C6-O7-H15 -72°; C5-C6-C8-C9 -86°; hydrogen bond O7-H···O1 1.97 Å	0.00
2	O1-C2-O3-H11 0°; O1-C2-C4-C5 10°; C4-C5-C6-O7 140°; C5-C6-O7-H15 168°; C5-C6-C8-C9 160°	2.32
3	O1-C2-O3-H11 0°; O1-C2-C4-C5 8°; C4-C5-C6-O7 154°; C5-C6-O7-H15 -165°; C5-C6-C8-C9 -148°	6.58
4	O1-C2-O3-H11 1°; O1-C2-C4-C5 -12°; C4-C5-C6-O7 -32°; C5-C6-O7-H15 61°; C5-C6-C8-C9 -47°; hydrogen bond O7-H···O1 1.84 Å	6.85
5	O1-C2-O3-H11 0°; O1-C2-C4-C5 10°; C4-C5-C6-O7 148°; C5-C6-O7-H15 -77°; C5-C6-C8-C9 -154°	7.01

## O=S(=O)(Nc1ccc[nH]1)[C@@H]1CCCN1

conformer	shape	relative energy (kJ/mol)
1	O1-S2-N4-C5 171°; S2-N4-C5-C6 -119°; O1-S2-C10-C11 52°	0.00
2	O1-S2-N4-C5 175°; S2-N4-C5-C6 132°; O1-S2-C10-C11 176°; hydrogen bond N9-H···O3 2.20 Å	3.73
3	O1-S2-N4-C5 49°; S2-N4-C5-C6 124°; O1-S2-C10-C11 62°; hydrogen bond N9-H···O1 2.28 Å	5.22
4	O1-S2-N4-C5 -13°; S2-N4-C5-C6 119°; O1-S2-C10-C11 170°; hydrogen bond N9-H···N14 2.09 Å	7.03
5	O1-S2-N4-C5 176°; S2-N4-C5-C6 -110°; O1-S2-C10-C11 74°	11.15

## N#C[C@@H]1CCC=C1c1ccco1

conformer	shape	relative energy (kJ/mol)
1	C6-C7-C8-C9 -175°	0.00
2	C6-C7-C8-C9 -4°	5.53

## O=C(N[C@@]12CCC[C@@H]1CSC2)n1cc(C(F)(F)F)nn1

conformer	shape	relative energy (kJ/mol)
1	O1-C2-N3-C4 2°; C2-N3-C4-C5 -171°; O1-C2-N12-C13 0°; C13-C14-C15-F16 3°	0.00
2	O1-C2-N3-C4 4°; C2-N3-C4-C5 -60°; O1-C2-N12-C13 0°; C13-C14-C15-F16 -122°	8.54
3	O1-C2-N3-C4 5°; C2-N3-C4-C5 -58°; O1-C2-N12-C13 1°; C13-C14-C15-F16 119°	8.61
4	O1-C2-N3-C4 -4°; C2-N3-C4-C5 61°; O1-C2-N12-C13 -2°; C13-C14-C15-F16 -119°	9.47
5	O1-C2-N3-C4 1°; C2-N3-C4-C5 68°; O1-C2-N12-C13 1°; C13-C14-C15-F16 120°	11.40

## N#CC[C@@H](C=O)CCC1CC1

conformer	shape	relative energy (kJ/mol)
1	C2-C3-C4-C5 -179°; C3-C4-C5-O6 1°; C3-C4-C7-C8 -57°; C4-C7-C8-C9 -173°; C7-C8-C9-C10 84°	0.00
2	C2-C3-C4-C5 177°; C3-C4-C5-O6 -6°; C3-C4-C7-C8 -51°; C4-C7-C8-C9 -58°; C7-C8-C9-C10 -73°	0.31
3	C2-C3-C4-C5 -76°; C3-C4-C5-O6 -7°; C3-C4-C7-C8 60°; C4-C7-C8-C9 174°; C7-C8-C9-C10 -153°	3.43
4	C2-C3-C4-C5 173°; C3-C4-C5-O6 4°; C3-C4-C7-C8 169°; C4-C7-C8-C9 -61°; C7-C8-C9-C10 94°	3.84
5	C2-C3-C4-C5 173°; C3-C4-C5-O6 3°; C3-C4-C7-C8 165°; C4-C7-C8-C9 -179°; C7-C8-C9-C10 -155°	3.92

## CS[C@@H]1CC[C@H](S)C1

conformer	shape	relative energy (kJ/mol)
1	C1-S2-C3-C4 -62°; C5-C6-S7-H18 -75°	0.00
2	C1-S2-C3-C4 -177°; C5-C6-S7-H18 -60°	0.22
3	C1-S2-C3-C4 -177°; C5-C6-S7-H18 64°	1.33
4	C1-S2-C3-C4 -64°; C5-C6-S7-H18 -60°	1.47
5	C1-S2-C3-C4 56°; C5-C6-S7-H18 -179°	2.66